## Calculated acidities of CC(=O)Oc1cccc2cc(CO)[nH]c12 (gas phase, 298.15 K, ±3 kJ/mol)

| ion formed | atom | deprotonation enthalpy (kJ/mol) |
| --- | --- | --- |
| CC(=O)Oc1cccc2cc(CO)[n-]c12 | N | 1406.5 |
| [CH2-]C(=O)Oc1cccc2cc(CO)[nH]c12 | C | 1477.0 |
| CC(=O)Oc1cccc2cc(C[O-])[nH]c12 | O | 1496.2 |